Bonds broken and formed (calculated, gas phase, 298.15 K, bond dissociation enthalpies in kcal/mol, from a machine-learned potential, ±0.5 kcal/mol)

ClCCC1CCC1 + S → SCCC1CCC1 + Cl
Broken: C-Cl in ClCCC1CCC1 85.3, S-H in S 90.9
Formed: C-S in SCCC1CCC1 74.8, Cl-H in Cl 103.0
ΔH = 176.2 - 177.8 = -1.6 kcal/mol